# Computed enthalpies of isomers (gas phase, 298.15 K)

## C6H11NO (±0.8 kJ/mol)

isomer: enthalpy above the lowest of these (kJ/mol)
- C=CCOC/C=C/N: 6.1
- C=CCOC/C=C\N: 0.0

## C18H26N2OS (±4 kJ/mol)

- C(#C[C@@]12NCO[C@@H]1NCS2)[C@]12CCCC[C@H]1C[C@@H]1CCC[C@@H]12: 7.3
- C=C(NN)[C@@]12CCCCS[C@@H]1CCC[C@H]2Oc1ccccc1: 0.0

## C16H30N6O2 (±1.4 kJ/mol)

- CCO[C@@H]1CNC[C@@H](CCO)[C@](NC)(NN)c2c(NN)cccc21: 10.9
- CCO[C@@H]1CNC[C@@H](CCO)[C@@](NC)(NN)c2c(NN)cccc21: 3.7
- CCO[C@@H]1CNC[C@H](CCO)[C@@](NC)(NN)c2c(NN)cccc21: 2.4
- CCO[C@@H]1CNC[C@H](CCO)[C@](NC)(NN)c2c(NN)cccc21: 0.0

## C5H9BO5 (±2 kJ/mol)

- C=C[C@@H](O)OC(=O)CB(O)O: 36.5
- CC(=O)O[C@@H](CC=O)B(O)O: 26.7
- O=C1OC[C@@H](CO)[C@@H]1B(O)O: 0.0